Geometry (computed, gas phase, Å, at the energy minimum)

22
C7H12N2O
H -2.083 1.432 1.090
C 1.042 -0.642 -0.220
H 1.520 -3.169 2.121
C -1.451 3.103 -0.008
H 0.633 -1.313 -0.979
H 0.047 -2.246 1.840
H 1.722 0.038 -0.739
C 1.786 -1.444 0.838
N -0.945 0.793 -0.509
H 2.709 -1.821 0.395
C -0.075 0.194 0.375
H 0.694 -3.294 0.571
C -0.685 0.947 -1.928
H 2.064 -0.779 1.654
H -0.153 1.877 -2.141
C -1.916 1.705 0.053
H -0.103 0.113 -2.301
O -0.213 0.328 1.578
C 0.962 -2.606 1.374
H -1.635 0.963 -2.461
H -2.852 1.632 -0.500
N -1.067 4.189 -0.104

Structure: CCCC(=O)N(C)CC#N

26
C7H16N2O
H 1.523 2.013 -0.393
H -0.489 2.555 -1.889
H -1.626 0.174 2.003
H -1.781 -1.471 0.089
H 0.437 0.024 -3.340
H -0.758 1.172 -3.939
C 0.277 1.827 -2.153
C -0.164 0.826 0.126
C -0.886 -1.846 1.887
C 1.653 -0.225 1.418
C -0.325 0.744 -3.037
H -1.330 -3.032 0.278
H -0.007 -2.404 2.217
H 1.056 2.357 -2.703
H 1.851 -0.387 2.477
H -1.729 -2.181 2.502
H 1.813 -1.166 0.886
H 2.361 0.513 1.056
H -0.375 -0.214 3.192
N 0.291 0.249 1.278
H -1.108 0.209 -2.505
H 1.533 0.418 -1.112
N -1.056 -2.076 0.456
C 0.887 1.267 -0.876
O -1.357 1.014 -0.074
C -0.691 -0.358 2.157

Structure: CCCC(=O)N(C)CCN

21
C6H12ClNO
H -1.456 -2.958 0.129
C 0.634 1.050 -1.770
H -0.348 1.194 -2.217
H -0.158 -1.276 2.980
H 1.127 0.281 -2.364
C -1.454 -2.424 1.071
H 0.935 3.130 -1.239
C 1.432 2.345 -1.809
H -1.112 -3.079 1.870
O -0.786 -1.265 -1.287
H -2.467 -2.086 1.294
H -0.033 1.307 0.264
N -0.542 -1.296 0.963
C -0.272 -0.589 2.150
Cl -1.634 0.523 2.650
H 1.552 2.701 -2.831
H 0.597 0.048 2.060
H 2.428 2.207 -1.386
C -0.346 -0.732 -0.288
C 0.462 0.548 -0.347
H 1.441 0.372 0.109

Structure: CCCC(=O)N(C)CCl

22
C6H13NO2
H -2.678 -1.670 0.910
H -0.583 -3.047 0.930
C -0.551 -1.984 1.171
H 0.278 1.389 -2.875
H 0.144 2.802 0.277
H 0.769 -1.696 -0.520
C -1.913 -1.528 1.675
H -1.887 -0.474 1.945
C 0.643 0.633 -2.183
H 2.126 2.020 0.868
C 0.252 0.216 0.229
C -0.111 -1.225 -0.073
H 1.709 0.481 -2.364
H 0.116 -0.292 -2.389
H 0.196 -1.848 1.951
N 0.392 1.076 -0.824
O 0.419 0.612 1.377
H -2.214 -2.093 2.556
C 0.833 2.411 -0.469
H 0.800 3.024 -1.365
O 2.155 2.445 0.004
H -0.897 -1.255 -0.830

Structure: CCCC(=O)N(C)CO